Calculated enthalpies of homolysis (isolated molecules, 298.15 K, from a machine-learned potential, ±2 kJ/mol)

**C=C(C=CCN)CC**

bond: radicals formed | enthalpy of homolysis (kJ/mol)
- C-C: C=[C]CC + [CH]=CCN | 474
- C-H: [CH]=C(C=CCN)CC + hydrogen atom, [H] | 470
- C-H: C=C(C=[C]CN)CC + hydrogen atom, [H] | 452
- C-H: C=C([C]=CCN)CC + hydrogen atom, [H] | 430
- C-H: [CH2]CC(=C)C=CCN + hydrogen atom, [H] | 424
- N-H: C=C(C=CC[NH])CC + hydrogen atom, [H] | 420
- C-C: [CH]=CC(=C)CC + [CH2]N | 392
- C-C: C=[C]C=CCN + ethyl radical, [CH2]C | 380
- C-H: C=C([CH]C)C=CCN + hydrogen atom, [H] | 368
- C-C: [CH2]C(=C)C=CCN + methyl radical, [CH3] | 327
- C-H: C=C(C=C[CH]N)CC + hydrogen atom, [H] | 308
- C-N: [CH2]C=CC(=C)CC + amino radical, [NH2] | 278

**C=C(C=CCO)c1ccccc1**

- C-H: C=C(C=CCO)c1[c]cccc1 + hydrogen atom, [H] | 474
- C-H: C=C(C=CCO)c1c[c]ccc1 + hydrogen atom, [H] | 471
- C-H: C=C(C=CCO)c1cc[c]cc1 + hydrogen atom, [H] | 471
- C-H: [CH]=C(C=CCO)c1ccccc1 + hydrogen atom, [H] | 469
- C-H: C=C(C=[C]CO)c1ccccc1 + hydrogen atom, [H] | 461
- C-C: C=[C]c1ccccc1 + [CH]=CCO | 447
- O-H: C=C(C=CC[O])c1ccccc1 + hydrogen atom, [H] | 440
- C-C: C=[C]C=CCO + phenyl radical, [c]1ccccc1 | 438
- C-H: C=C([C]=CCO)c1ccccc1 + hydrogen atom, [H] | 423
- C-C: [CH]=CC(=C)c1ccccc1 + [CH2]O | 409
- C-H: C=C(C=C[CH]O)c1ccccc1 + hydrogen atom, [H] | 313
- C-O: [CH2]C=CC(=C)c1ccccc1 + hydroxyl radical, [OH] | 308

**C=C(C=CCc1ccccc1)C(N)=O**

- C-C: C=[C]C(N)=O + [CH]=CCc1ccccc1 | 477
- C-H: C=C(C=CCc1cc[c]cc1)C(N)=O + hydrogen atom, [H] | 472
- C-H: C=C(C=CCc1[c]cccc1)C(N)=O + hydrogen atom, [H] | 472
- C-H: C=C(C=CCc1c[c]ccc1)C(N)=O + hydrogen atom, [H] | 471
- C-H: [CH]=C(C=CCc1ccccc1)C(N)=O + hydrogen atom, [H] | 468
- N-H: C=C(C=CCc1ccccc1)C([NH])=O + hydrogen atom, [H] | 467
- C-H: C=C(C=[C]Cc1ccccc1)C(N)=O + hydrogen atom, [H] | 457
- C-H: C=C([C]=CCc1ccccc1)C(N)=O + hydrogen atom, [H] | 415
- C-N: C=C([C]=O)C=CCc1ccccc1 + amino radical, [NH2] | 405
- C-C: [CH]=CC(=C)C(N)=O + benzyl radical, [CH2]c1ccccc1 | 377
- C-C: C=[C]C=CCc1ccccc1 + N[C]=O | 365
- C-C: [CH2]C=CC(=C)C(N)=O + phenyl radical, [c]1ccccc1 | 350
- C-H: C=C(C=C[CH]c1ccccc1)C(N)=O + hydrogen atom, [H] | 328